# Conformers, computed (gas phase, atoms numbered as in the SMILES, hydrogens last, ±0.004 eV)

## O=C(OCCCl)OCc1cccs1

conformer	shape	energy above the lowest (eV)
1	O1-C2-O3-C4 -1°; C2-O3-C4-C5 82°; O3-C4-C5-Cl6 177°; O1-C2-O7-C8 4°; C2-O7-C8-C9 82°	0.000
2	O1-C2-O3-C4 -1°; C2-O3-C4-C5 80°; O3-C4-C5-Cl6 176°; O1-C2-O7-C8 1°; C2-O7-C8-C9 84°	0.004
3	O1-C2-O3-C4 -1°; C2-O3-C4-C5 76°; O3-C4-C5-Cl6 63°; O1-C2-O7-C8 1°; C2-O7-C8-C9 84°	0.014
4	O1-C2-O3-C4 0°; C2-O3-C4-C5 -178°; O3-C4-C5-Cl6 180°; O1-C2-O7-C8 5°; C2-O7-C8-C9 81°	0.017
5	O1-C2-O3-C4 6°; C2-O3-C4-C5 116°; O3-C4-C5-Cl6 -66°; O1-C2-O7-C8 3°; C2-O7-C8-C9 83°	0.042

## O=C(OCCF)OCC(F)(F)F

conformer	shape	energy above the lowest (eV)
1	O1-C2-O3-C4 0°; C2-O3-C4-C5 79°; O3-C4-C5-F6 65°; O1-C2-O7-C8 3°; C2-O7-C8-C9 101°	0.000
2	O1-C2-O3-C4 1°; C2-O3-C4-C5 81°; O3-C4-C5-F6 67°; O1-C2-O7-C8 -3°; C2-O7-C8-C9 -100°	0.001
3	O1-C2-O3-C4 0°; C2-O3-C4-C5 172°; O3-C4-C5-F6 -70°; O1-C2-O7-C8 3°; C2-O7-C8-C9 101°	0.007
4	O1-C2-O3-C4 0°; C2-O3-C4-C5 80°; O3-C4-C5-F6 67°; O1-C2-O7-C8 0°; C2-O7-C8-C9 178°	0.009
5	O1-C2-O3-C4 0°; C2-O3-C4-C5 175°; O3-C4-C5-F6 -71°; O1-C2-O7-C8 0°; C2-O7-C8-C9 179°	0.015

## O=C(OCCF)OCCc1ccccc1

conformer	shape	energy above the lowest (eV)
1	O1-C2-O3-C4 0°; C2-O3-C4-C5 -80°; O3-C4-C5-F6 -67°; O1-C2-O7-C8 3°; C2-O7-C8-C9 81°	0.000
2	O1-C2-O3-C4 2°; C2-O3-C4-C5 80°; O3-C4-C5-F6 67°; O1-C2-O7-C8 2°; C2-O7-C8-C9 82°	0.001
3	O1-C2-O3-C4 -4°; C2-O3-C4-C5 -174°; O3-C4-C5-F6 70°; O1-C2-O7-C8 13°; C2-O7-C8-C9 98°	0.007
4	O1-C2-O3-C4 -2°; C2-O3-C4-C5 -77°; O3-C4-C5-F6 -64°; O1-C2-O7-C8 6°; C2-O7-C8-C9 77°	0.017
5	O1-C2-O3-C4 1°; C2-O3-C4-C5 79°; O3-C4-C5-F6 66°; O1-C2-O7-C8 1°; C2-O7-C8-C9 79°	0.030